Computed positions (Å) and forces (eV/Å, ±0.009), one bond to hydrogen stretched or pressed. Atoms in the order of the SMILES, hydrogens last

molecule	bond	relaxed length (Å)	length (Å)	force on H, away from its neighbour (eV/Å)	energy above the relaxed shape (eV)
Nc1ccc(CSCF)cc1	C3–H14	1.08	0.99	3.89	0.16
CCc1cccc(O[N+](=O)[O-])c1	C4–H18	1.08	0.95	6.67	0.38
COc1ccc([C@@H]2C=CCC[C@@H]2CC#N)cc1	C12–H30	1.09	0.96	6.18	0.36
NCC([SiH3])=C=O	C2–H9	1.09	1.42	-4.27	0.96

Nc1ccc(CSCF)cc1

atom	x (Å)	y (Å)	z (Å)	Fx (eV/Å)	Fy (eV/Å)	Fz (eV/Å)
N1	0.76	-3.47	0.07	0.00	0.00	0.00
C2	0.57	-2.11	-0.19	0.05	0.06	-0.01
C3	-0.71	-1.60	-0.42	2.96	2.29	0.04
C4	-0.90	-0.24	-0.62	0.07	0.02	0.01
C5	0.18	0.65	-0.61	-0.01	0.04	-0.01
C6	-0.03	2.12	-0.81	-0.03	-0.01	-0.01
S7	0.05	3.09	0.74	0.00	0.01	0.00
C8	-1.23	2.26	1.67	0.01	-0.03	0.00
F9	-2.49	2.48	1.13	-0.01	0.00	0.00
C10	1.45	0.13	-0.38	0.04	0.00	0.01
C11	1.65	-1.23	-0.18	-0.03	0.02	0.00
H12	1.68	-3.81	-0.15	-0.01	0.01	0.00
H13	0.04	-4.07	-0.30	0.00	-0.01	-0.01
H14	-1.49	-2.21	-0.43	-3.06	-2.40	-0.04
H15	-1.90	0.14	-0.80	-0.01	0.00	0.00
H16	0.74	2.55	-1.43	0.00	0.00	-0.01
H17	-1.00	2.31	-1.28	0.02	-0.01	0.02
H18	-1.20	2.67	2.67	0.00	0.00	0.01
H19	-1.06	1.19	1.68	0.00	0.02	0.00
H20	2.30	0.80	-0.36	-0.02	-0.01	0.00
H21	2.65	-1.61	0.00	0.03	-0.01	0.01

CCc1cccc(O[N+](=O)[O-])c1

atom	x (Å)	y (Å)	z (Å)	Fx (eV/Å)	Fy (eV/Å)	Fz (eV/Å)
C1	-0.48	-2.84	-0.23	0.03	-0.02	0.00
C2	0.84	-2.08	-0.28	-0.02	0.00	-0.01
C3	0.68	-0.65	0.16	-0.04	0.15	-0.08
C4	0.83	-0.28	1.50	-1.65	4.49	-4.28
C5	0.63	1.03	1.91	-0.04	0.05	-0.12
C6	0.27	2.01	1.00	0.01	0.05	0.05
C7	0.13	1.64	-0.33	0.00	-0.02	-0.03
O8	-0.14	2.63	-1.28	0.00	0.00	0.02
N9	-1.56	2.80	-1.52	0.02	0.03	-0.04
O10	-2.31	2.11	-0.90	-0.01	-0.01	0.01
O11	-1.77	3.65	-2.34	0.00	-0.02	0.03
C12	0.33	0.34	-0.76	0.00	-0.04	-0.05
H13	-0.35	-3.87	-0.54	-0.01	0.02	0.00
H14	-0.89	-2.83	0.78	0.00	0.00	0.00
H15	-1.21	-2.37	-0.89	-0.01	0.00	0.00
H16	1.25	-2.10	-1.29	0.00	0.00	0.01
H17	1.57	-2.57	0.37	0.01	-0.02	0.01
H18	1.07	-0.95	2.13	1.72	-4.65	4.46
H19	0.75	1.29	2.96	0.00	-0.01	0.00
H20	0.12	3.04	1.29	0.00	0.00	-0.01
H21	0.21	0.10	-1.81	0.00	0.01	0.02

COc1ccc([C@@H]2C=CCC[C@@H]2CC#N)cc1

atom	x (Å)	y (Å)	z (Å)	Fx (eV/Å)	Fy (eV/Å)	Fz (eV/Å)
C1	-1.70	-4.80	-0.89	-0.02	0.00	0.00
O2	-2.12	-3.71	-0.09	0.01	0.01	0.00
C3	-1.27	-2.66	0.01	-0.02	-0.02	-0.01
C4	-1.69	-1.60	0.82	0.01	0.02	0.01
C5	-0.89	-0.49	0.99	0.00	0.00	0.00
C6	0.36	-0.39	0.36	0.02	-0.03	0.00
C7	1.24	0.84	0.50	-0.09	-0.07	0.00
C8	1.25	1.34	1.92	0.01	-0.01	0.01
C9	0.68	2.48	2.31	-0.01	0.01	-0.02
C10	-0.06	3.41	1.39	0.05	-0.01	-0.04
C11	-0.35	2.76	0.05	-0.11	-0.08	0.03
C12	0.87	1.99	-0.46	-4.57	-3.70	0.00
C13	0.64	1.53	-1.90	-0.09	-0.09	0.01
C14	1.82	0.89	-2.47	0.07	-0.03	-0.03
N15	2.78	0.38	-2.89	-0.06	0.04	0.03
C16	0.77	-1.46	-0.43	0.00	0.01	0.01
C17	-0.03	-2.59	-0.61	0.01	0.00	-0.01
H18	-0.79	-5.24	-0.50	0.01	-0.01	0.00
H19	-2.51	-5.53	-0.85	0.00	0.01	0.00
H20	-1.54	-4.49	-1.93	0.00	-0.01	0.00
H21	-2.65	-1.68	1.31	0.00	0.00	0.00
H22	-1.22	0.30	1.64	0.00	0.00	0.00
H23	2.25	0.52	0.24	0.01	0.01	0.00
H24	1.74	0.71	2.65	0.00	0.01	-0.01
H25	0.75	2.77	3.36	0.00	0.00	0.02
H26	-0.98	3.74	1.87	-0.02	0.01	0.01
H27	0.54	4.31	1.24	-0.01	-0.01	0.02
H28	-1.19	2.06	0.14	-0.01	0.02	0.00
H29	-0.65	3.51	-0.68	0.00	0.01	-0.01
H30	1.61	2.60	-0.46	4.81	3.88	0.00
H31	-0.19	0.82	-1.94	0.00	0.01	-0.02
H32	0.38	2.38	-2.53	0.00	0.01	0.00
H33	1.73	-1.42	-0.92	0.01	0.00	0.00
H34	0.33	-3.39	-1.24	0.00	0.01	0.01

NCC([SiH3])=C=O

atom	x (Å)	y (Å)	z (Å)	Fx (eV/Å)	Fy (eV/Å)	Fz (eV/Å)
N1	-0.70	-1.43	-0.81	-0.14	0.33	-0.24
C2	-1.17	-0.14	-0.32	-0.41	1.93	-2.64
C3	-0.06	0.51	0.47	-0.20	-0.09	-0.29
Si4	1.67	0.50	-0.18	0.05	0.01	-0.03
C5	-0.28	1.07	1.64	-0.07	0.04	0.01
O6	-0.45	1.57	2.67	0.01	-0.01	-0.02
H7	-0.58	-2.07	-0.04	0.01	0.05	0.08
H8	-1.38	-1.85	-1.44	0.01	0.02	0.01
H9	-1.46	0.66	-1.46	0.81	-2.44	3.41
H10	-2.08	-0.19	0.28	-0.05	0.18	-0.31
H11	2.46	1.47	0.61	-0.01	-0.01	0.00
H12	1.65	0.92	-1.60	-0.01	0.00	0.01
H13	2.31	-0.82	-0.08	0.00	-0.01	0.01